Enthalpies of homolysis, computed (gas phase, 298.15 K, some bonds left out, from a machine-learned potential, ±0.5 kcal/mol)

**NCC1CCCC(c2ccccc2)N1**

bond: radicals formed, enthalpy of homolysis (kcal/mol)
C-C: [CH2]N + [CH]1CCCC(c2ccccc2)N1, 77.6
C-H: NCC1CCC[C](c2ccccc2)N1 + [H] (hydrogen atom), 81.7
C-N: [NH2] (amino radical) + [CH2]C1CCCC(c2ccccc2)N1, 87.4
C-H: NC[C]1CCCC(c2ccccc2)N1 + [H] (hydrogen atom), 90.5
C-H: N[CH]C1CCCC(c2ccccc2)N1 + [H] (hydrogen atom), 92.3
N-H: NCC1CCCC(c2ccccc2)[N]1 + [H] (hydrogen atom), 95.8
C-C: NCC1CCC[CH]N1 + [c]1ccccc1 (phenyl radical), 96.3
C-H: NCC1C[CH]CC(c2ccccc2)N1 + [H] (hydrogen atom), 98.9
N-H: [NH]CC1CCCC(c2ccccc2)N1 + [H] (hydrogen atom), 99.6
C-H: NCC1[CH]CCC(c2ccccc2)N1 + [H] (hydrogen atom), 100.7
C-H: NCC1CC[CH]C(c2ccccc2)N1 + [H] (hydrogen atom), 100.9
C-H: NCC1CCCC(c2c[c]ccc2)N1 + [H] (hydrogen atom), 112.2
C-H: NCC1CCCC(c2cc[c]cc2)N1 + [H] (hydrogen atom), 112.7
C-H: NCC1CCCC(c2[c]cccc2)N1 + [H] (hydrogen atom), 113.2

**NCC1CCCCN1**

C-C: [CH2]N + [CH]1CCCCN1, 76.3
C-N: [NH2] (amino radical) + [CH2]C1CCCCN1, 86.3
C-H: NCC1CCC[CH]N1 + [H] (hydrogen atom), 90.5
C-H: N[CH]C1CCCCN1 + [H] (hydrogen atom), 91.2
C-H: NC[C]1CCCCN1 + [H] (hydrogen atom), 91.5
N-H: NCC1CCCC[N]1 + [H] (hydrogen atom), 94.5
N-H: [NH]CC1CCCCN1 + [H] (hydrogen atom), 98.4
C-H: NCC1C[CH]CCN1 + [H] (hydrogen atom), 98.9
C-H: NCC1CC[CH]CN1 + [H] (hydrogen atom), 99.7
C-H: NCC1[CH]CCCN1 + [H] (hydrogen atom), 100.1

**O=C(O)C1CCCC(Br)N1**

C-Br: O=C(O)C1CCC[CH]N1 + [Br] (bromine atom), 70.4
C-C: O=[C]O + BrC1CCC[CH]N1, 86.3
C-H: O=C(O)C1CCC[C](Br)N1 + [H] (hydrogen atom), 97.3
C-H: O=C(O)C1C[CH]CC(Br)N1 + [H] (hydrogen atom), 99.9
N-H: O=C(O)C1CCCC(Br)[N]1 + [H] (hydrogen atom), 100.4
C-H: O=C(O)C1[CH]CCC(Br)N1 + [H] (hydrogen atom), 101.0
C-O: O=[C]C1CCCC(Br)N1 + [OH] (hydroxyl radical), 109.9
O-H: [O]C(=O)C1CCCC(Br)N1 + [H] (hydrogen atom), 110.9